Calculated deprotonation enthalpies of CSN1CCC(O)CC1 (isolated molecules, 298.15 K, from a machine-learned potential, ±2 kJ/mol):

ion formed	atom	deprotonation enthalpy (kJ/mol)
CSN1CCC([O-])CC1	O	1541